Bonds broken and formed, computed (isolated molecules, 298.15 K, bond dissociation enthalpies in kcal/mol, machine-learned potential, ±0.5 kcal/mol)

CCc1cnon1 + ClCl -> ClCc1cnon1 + CCl: ΔH -17.2 kcal/mol
  broken: C-C in CCc1cnon1 81.0, Cl-Cl in ClCl 57.8
  formed: C-Cl in ClCc1cnon1 72.4, C-Cl in CCl 83.6

CCc1conc1C(C)(C)C + ClCl -> Cl + CCc1c(C(C)(C)C)noc1Cl: ΔH -27.6 kcal/mol
  broken: H-C in CCc1conc1C(C)(C)C 117.6, Cl-Cl in ClCl 57.8
  formed: H-Cl in Cl 103.0, C-Cl in CCc1c(C(C)(C)C)noc1Cl 100.0

CCc1conn1 + BrBr -> Brc1conn1 + CCBr: ΔH 2.6 kcal/mol
  broken: C-C in CCc1conn1 113.3, Br-Br in BrBr 46.0
  formed: C-Br in Brc1conn1 85.8, C-Br in CCBr 70.9